Geometry and vibrations of O[C@H]1C[C@@H](O)[C@@H](C(F)F)C1, C6H10F2O2, calculated (gas phase, Å, at the energy minimum):

Harmonic vibrations (cm^-1): 50, 78, 151, 196, 235, 310, 333, 372, 411, 448, 464, 524, 540, 577, 733, 796, 839, 848, 877, 971, 981, 1005, 1024, 1062, 1097, 1108, 1147, 1168, 1194, 1222, 1237, 1272, 1290, 1316, 1329, 1349, 1356, 1372, 1389, 1421, 1452, 1466, 1477, 1491, 3056, 3057, 3062, 3069, 3111, 3119, 3129, 3131, 3747, 3838
Zero-point energy: 103.3 kcal/mol
Entropy at 298.15 K (vibrations below 60 cm^-1 counted as 60): 399.7 J/(mol K)
Rotational constants (GHz): 2.304, 0.924, 0.797

20
C6H10F2O2
H 1.144 -1.823 1.907
C -0.794 -0.362 0.856
C 0.645 0.720 -0.789
O 1.497 -1.079 1.414
H 0.461 0.315 2.535
H -1.630 -0.044 1.475
H -1.408 1.258 -0.452
F -2.706 -0.840 -1.257
C 0.562 0.007 1.494
O 1.386 -0.368 -1.316
H 2.203 1.192 0.681
C 1.121 1.112 0.605
C -1.432 -0.490 -1.605
C -0.819 0.341 -0.517
H -0.867 -1.445 0.750
F -1.524 0.240 -2.749
H 1.644 -0.928 -0.575
H -0.878 -1.398 -1.828
H 0.723 1.526 -1.515
H 0.674 2.067 0.886